Calculated positions (Å), relaxed molecules. Atoms in the order of the SMILES, hydrogens last

**C#C[C@@H](C)CN**

{"atoms": ["C", "C", "C", "C", "C", "N", "H", "H", "H", "H", "H", "H", "H", "H", "H"],
 "positions": [[1.73, 1.794, 0.327], [0.736, 1.131, 0.154], [-0.438, 0.286, -0.067], [-0.953, 0.424, -1.498], [-0.102, -1.18, 0.254], [0.369, -1.449, 1.601], [2.594, 2.392, 0.476], [-1.219, 0.61, 0.626], [-1.214, 1.456, -1.724], [-1.837, -0.197, -1.64], [-0.19, 0.105, -2.207], [-0.995, -1.779, 0.072], [0.661, -1.52, -0.45], [1.19, -0.89, 1.795], [-0.331, -1.18, 2.28]]}

Bonds of each atom but hydrogen, with their lengths:
C1: C2 1.207, H7 1.061
C2: C1 1.207, C3 1.463
C3: C2 1.463, C4 1.527, C5 1.538, H8 1.093
C4: C3 1.527, H9 1.088, H10 1.090, H11 1.089
C5: C3 1.538, N6 1.452, H12 1.091, H13 1.092
N6: C5 1.452, H14 1.012, H15 1.012

Angles: C1–C2–C3 178°, C2–C3–C4 111°, C2–C3–C5 110°, C4–C3–C5 111°, C3–C5–N6 116°

C3 [C@@H]: H8, C4, C5 clockwise seen from C2

**O=S(=O)(O)C[C@@H]1CO1**

{"atoms": ["O", "S", "O", "O", "C", "C", "C", "O", "H", "H", "H", "H", "H", "H"],
 "positions": [[-0.12, -0.486, 2.004], [0.864, -0.907, 1.063], [2.157, -1.298, 1.492], [0.302, -2.091, 0.201], [1.04, 0.368, -0.162], [-0.233, 0.743, -0.887], [-1.537, 0.905, -0.251], [-1.238, -0.274, -1.034], [-0.521, -1.763, -0.22], [1.787, 0.002, -0.863], [1.448, 1.23, 0.365], [-0.055, 1.294, -1.803], [-1.635, 0.721, 0.808], [-2.26, 1.56, -0.716]]}

Bonds of each atom but hydrogen, with their lengths:
O1: S2 1.425
S2: O1 1.425, O3 1.417, O4 1.569, C5 1.777
O3: S2 1.417
O4: S2 1.569, H9 0.981
C5: S2 1.777, C6 1.512, H10 1.088, H11 1.090
C6: C5 1.512, C7 1.460, O8 1.437, H12 1.084
C7: C6 1.460, O8 1.447, H13 1.079, H14 1.081
O8: C6 1.437, C7 1.447

Angles: O1–S2–O3 121°, O1–S2–O4 110°, O1–S2–C5 108°, O3–S2–O4 107°, O3–S2–C5 108°, O4–S2–C5 101°, S2–C5–C6 115°, C5–C6–C7 125°, C5–C6–O8 118°, C7–C6–O8 60°, C6–C7–O8 59°, C6–O8–C7 61°